**Isomers of C9H17NO, computed (isolated molecules, 298.15 K, machine-learned potential, ±0.5 kcal/mol)**

isomer: relative enthalpy (kcal/mol)
CCCC(=O)/N=C/C(C)(C)C: 3.2
C=C(C)CNC(=O)CC(C)C: 0.0